## Bonds broken and formed (computed, gas phase, 298.15 K, bond dissociation enthalpies in kcal/mol, ±0.6 kcal/mol)

CC(C)(C)c1ccc2cc(S)oc2c1 + hydrogen chloride (Cl) → chloromethane (CCl) + CC(C)c1ccc2cc(S)oc2c1
Broken: C-C in CC(C)(C)c1ccc2cc(S)oc2c1 75.3, Cl-H in hydrogen chloride (Cl) 103.0
Formed: C-Cl in chloromethane (CCl) 83.6, C-H in CC(C)c1ccc2cc(S)oc2c1 86.1
ΔH = 178.3 - 169.7 = 8.6 kcal/mol